Computed enthalpies of isomers (isolated molecules, 298.15 K):

C8H13NO (±0.5 kcal/mol):

{"isomer": "CO[C@@H]1C=C[C@@H](CN)C=C1", "enthalpy_above_the_lowest_of_these_kcal_per_mol": 0.0}
{"isomer": "COC[C@@H]1C=C[C@@H](N)C=C1", "enthalpy_above_the_lowest_of_these_kcal_per_mol": 0.3}

C11H16N4O4S (±0.3 kcal/mol):

{"isomer": "CS(=O)(=O)/C(=N/c1cc(O)ncn1)[C@H]1CCN(CO)C1", "enthalpy_above_the_lowest_of_these_kcal_per_mol": 0.0}
{"isomer": "CS(=O)(=O)/C(=N\\c1cc(O)ncn1)[C@H]1CCN(CO)C1", "enthalpy_above_the_lowest_of_these_kcal_per_mol": 1.1}

C8H5BrN2O (±0.5 kcal/mol):

{"isomer": "O=Cc1ccc2nc(Br)[nH]c2c1", "enthalpy_above_the_lowest_of_these_kcal_per_mol": 0.0}
{"isomer": "Brc1cc(-c2ccncc2)on1", "enthalpy_above_the_lowest_of_these_kcal_per_mol": 41.4}
{"isomer": "N#Cc1cccc(/C=N/O)c1Br", "enthalpy_above_the_lowest_of_these_kcal_per_mol": 45.6}

C6H9F3OS2 (±0.2 kcal/mol):

{"isomer": "CS[C@H]1C[C@H](C(F)(F)F)OCS1", "enthalpy_above_the_lowest_of_these_kcal_per_mol": 0.0}
{"isomer": "CS[C@H]1C[C@@H](C(F)(F)F)OCS1", "enthalpy_above_the_lowest_of_these_kcal_per_mol": 1.2}

C15H14O2 (±0.3 kcal/mol):

{"isomer": "O[C@H](/C=C/c1ccccc1)Oc1ccccc1", "enthalpy_above_the_lowest_of_these_kcal_per_mol": 0.0}
{"isomer": "O[C@H](/C=C\\c1ccccc1)Oc1ccccc1", "enthalpy_above_the_lowest_of_these_kcal_per_mol": 1.5}

C11H15BrO2 (±0.6 kcal/mol):

{"isomer": "COc1cc(O)c(Br)c(C(C)(C)C)c1", "enthalpy_above_the_lowest_of_these_kcal_per_mol": 0.0}
{"isomer": "COc1ccc(C[C@H](Br)CCO)cc1", "enthalpy_above_the_lowest_of_these_kcal_per_mol": 2.2}
{"isomer": "COc1ccc([C@H](Br)CCCO)cc1", "enthalpy_above_the_lowest_of_these_kcal_per_mol": 3.4}
{"isomer": "COC(Br)(CCc1ccccc1)OC", "enthalpy_above_the_lowest_of_these_kcal_per_mol": 4.0}
{"isomer": "COC(CBr)(OC)c1ccc(C)cc1", "enthalpy_above_the_lowest_of_these_kcal_per_mol": 5.9}
{"isomer": "COC(CBr)(Cc1ccccc1)OC", "enthalpy_above_the_lowest_of_these_kcal_per_mol": 8.4}
{"isomer": "COC[C@H](Br)Cc1ccc(OC)cc1", "enthalpy_above_the_lowest_of_these_kcal_per_mol": 12.1}
{"isomer": "COC[C@H](Br)CCOc1ccccc1", "enthalpy_above_the_lowest_of_these_kcal_per_mol": 12.2}